# Calculated binding of pairs of molecules (isolated molecules, best geometry found, against the relaxed molecules far apart, ±0.004 eV)

pair: energy gained on contact (eV)
FCCC=S with tetrahydrofuran (C1CCOC1): 0.195
C[C@@H]1C=COC1 with methanol (CO): 0.240